**Reaction enthalpies from bond strengths, calculated (gas phase, 298.15 K, bond dissociation enthalpies in kcal/mol, ±0.5 kcal/mol)**

CC(=O)c1cnsn1 + CCl (chloromethane) -> C (methane) + O=C(CCl)c1cnsn1
Broken: H-C in CC(=O)c1cnsn1 95.8, C-Cl in CCl (chloromethane) 83.6
Formed: H-C in C (methane) 104.7, C-Cl in O=C(CCl)c1cnsn1 74.0
ΔH = 179.4 - 178.7 = 0.7 kcal/mol